**Chain link cut from magnesium oxide, Mg25O25, heated, 1.5 ps at each temperature, computed**

temperature (K)	bonds left from before heating	pieces	outcome
300	99%	1	bends but holds
700	89%	1	bends but holds
1100	85%	1	rearranges
1600	76%	1	rearranges
2200	60%	1	loses its order

Relaxed (Å):
O (-6.01, -2.06, -2.59); Mg (-5.38, -2.15, -0.73); Mg (-4.88, -0.46, -2.88); O (-5.31, -0.24, -0.80); O (-5.95, 1.24, -3.10); Mg (-5.74, 1.56, -1.17); O (-5.07, 2.78, 0.13); O (-1.37, -4.15, 0.61); Mg (-2.34, -2.44, 0.45); O (-4.06, -3.16, 0.02); O (-3.06, -0.41, -2.47); Mg (-3.34, 0.23, -0.64); O (-3.86, 2.24, -0.73); Mg (-3.55, 4.00, 0.13); O (-3.13, 5.75, -0.61); O (-3.02, -6.15, -1.73); Mg (-2.99, -4.53, -0.85); O (-1.52, -3.10, -1.38); Mg (-1.46, -1.38, -2.25); O (-1.94, -0.56, 0.42); O (-2.38, 4.34, 1.66); Mg (-2.43, 6.18, 1.10); Mg (-1.34, -6.67, -2.00); O (0.31, -5.96, -1.70); Mg (0.04, -4.21, -0.82); O (0.10, -0.38, -1.86); Mg (-0.14, -0.18, 0.03); Mg (-0.56, 4.35, 1.27); Mg (-1.36, 5.83, -1.31); O (-0.58, 6.26, 0.59); Mg (2.17, -5.73, -1.48); O (1.95, -3.97, -0.69); Mg (1.70, 0.54, -1.82); O (1.53, 0.68, 0.35); Mg (0.86, 3.93, -1.65); O (1.14, 4.08, 0.45); Mg (1.33, 6.11, 0.31); O (5.22, -2.73, -1.04); Mg (3.48, -3.06, -0.25); Mg (5.22, -0.98, -1.73); O (3.91, -1.68, 1.11); O (3.63, 0.09, -1.75); Mg (3.35, -0.01, 0.45); Mg (3.97, 2.00, -1.68); O (4.11, 1.93, 0.35); O (2.13, 2.52, -1.76); Mg (2.22, 2.49, 0.34); Mg (5.72, -1.85, 0.58); O (6.30, -0.22, -0.22); Mg (5.96, 1.55, 0.15)